(NaK)3 clusters (from a machine-learned potential, ±0.5 kcal/mol), calculated

| isomer | shape | neighbours per atom | relative energy (kcal/mol) |
| --- | --- | --- | --- |
| A | compact | 3.3 | 0 |
| B | flattened | 3.3 | 1 |

Isomer A (Å):
K (-1.51, 2.59, 2.45); Na (-3.71, 0.14, -2.62); Na (-4.60, 1.02, 0.84); K (-0.16, 1.48, -2.92); Na (1.72, 1.38, 0.53); K (-1.39, -1.11, 0.27)

Neighbours:
K: 2 with 1 K and 2 Na, 1 with 2 K and 3 Na
Na: 2 with 2 K and 1 Na, 1 with 3 K

Isomer B (Å):
Na 0.548 -0.239 -0.495
K -0.591 2.340 2.054
K -3.263 -0.209 -0.385
Na 3.015 0.375 1.800
Na -0.721 -3.195 -1.663
K 2.696 -3.288 0.356

Neighbours:
K: 2 with 1 K and 2 Na, 1 with 3 Na
Na: 2 with 2 K and 1 Na, 1 with 3 K and 2 Na


(P2O3)2 clusters (from a machine-learned potential, ±0.5 kcal/mol)

| isomer | shape | neighbours per atom | relative energy (kcal/mol) |
| --- | --- | --- | --- |
| A | round | 2.4 | 0 |
| B | compact | 2.4 | 6 |
| C | compact | 2.4 | 13 |
| D | compact | 2.4 | 21 |
| E | compact | 2.4 | 27 |
| F | compact | 2.4 | 35 |
| G | compact | 2.4 | 36 |

Isomer A (Å):
10
P4O6
O      -1.330      0.830      0.972
O      -0.809      1.394     -1.412
P      -0.208     -0.350      1.162
P       0.401      0.310     -1.628
O       0.057     -0.732     -0.410
O       1.116      0.574      1.446
P      -1.220      2.138     -0.010
O       1.636      1.138     -0.939
P       1.642      1.837      0.543
O       0.251      2.699      0.445

Neighbours:
O: 6 with 2 P
P: 4 with 3 O

Isomer B (Å):
O -0.638 -0.518 -0.646
P 0.937 -0.367 -0.460
O 1.515 -1.528 -1.395
P 0.684 -2.585 1.195
O 1.187 -1.017 0.979
O -0.941 -2.401 0.982
P 0.999 -3.075 -1.082
O 1.460 0.954 -0.671
P -1.524 -1.905 -0.469
O -0.614 -2.912 -1.389

Neighbours:
O: 5 with 2 P, 1 with 1 P
P: 2 with 2 O and 1 P, 1 with 4 O, 1 with 3 O

Isomer C (Å):
O 2.002 0.749 -0.749
P 0.077 -1.354 -0.106
O -0.186 1.131 -1.904
P 0.532 1.440 -0.461
O -0.095 0.199 0.430
O -0.774 -1.283 -1.519
P -0.256 -0.286 -2.730
O 3.254 -1.499 -1.099
P 1.989 -0.803 -1.189
O 1.337 -0.708 -2.661

Neighbours:
O: 5 with 2 P, 1 with 1 P
P: 2 with 3 O, 1 with 2 O and 1 P, 1 with 3 O and 1 P


(ZnS)4 clusters (±0.05 eV)

isomer  shape      neighbours per atom  relative energy (eV)
A       flat       2.0                  0.0
B       round      3.0                  0.7
C       flattened  1.8                  2.2
D       flattened  1.8                  2.3
E       flattened  2.2                  2.4
F       flattened  2.2                  2.5
G       flattened  2.0                  2.5

Isomer A (Å):
Zn (2.56, 1.40, 1.61); S (2.35, 3.52, 1.46); Zn (1.05, 3.36, -0.24); S (-0.23, 3.10, -1.94); Zn (0.12, 0.99, -1.98); S (0.52, -1.11, -1.96); Zn (1.64, -0.96, -0.14); S (2.73, -0.73, 1.68)

Neighbours:
S: 4 with 2 Zn
Zn: 4 with 2 S

Isomer B (Å):
8
Zn4S4
Zn      0.189      0.167      0.191
S      -0.165     -0.174      2.471
S      -0.156      2.447     -0.161
Zn      0.184      2.105      2.121
S       2.471     -0.182     -0.146
Zn      2.115      0.171      2.132
Zn      2.122      2.100      0.193
S       2.463      2.452      2.473

Neighbours:
S: 4 with 3 Zn
Zn: 4 with 3 S

Isomer C (Å):
atom,x,y,z
Zn,1.236,-1.556,-1.138
Zn,-0.633,-0.910,0.098
S,-2.043,0.476,0.994
Zn,-0.811,1.959,0.055
Zn,1.168,1.580,-2.273
S,2.999,-1.171,-2.368
S,0.597,3.197,-0.992
S,1.556,-0.132,-3.537

Neighbours:
S: 2 with 2 Zn, 2 with 1 S and 1 Zn
Zn: 2 with 1 S, 2 with 2 S


LiOH clusters by size (errors not measured)

units,shape,neighbours per atom,"binding energy per unit, from single units (kcal/mol)"
2,flat,2.0,31.4
3,flat,2.0,38.0
4,round,2.7,44.5
5,compact,2.7,44.9